Bond lengths and angles of C=C[C@@H]1CCC[C@@](O)(F)CC1 (calculated, gas phase, atoms numbered as in the SMILES, hydrogens last):

| bond | length (Å) |
| --- | --- |
| C1=C2 | 1.332 |
| C2-C3 | 1.499 |
| C3-C4 | 1.533 |
| C4-C5 | 1.528 |
| C5-C6 | 1.525 |
| C6-C7 | 1.515 |
| C7-O8 | 1.388 |
| C7-F9 | 1.402 |
| C7-C10 | 1.518 |
| C10-C11 | 1.528 |
| C11-C3 | 1.535 |

| angle | value (degrees) |
| --- | --- |
| C1-C2-C3 | 125.0 |
| C2-C3-C4 | 109.0 |
| C2-C3-C11 | 109.7 |
| C4-C3-C11 | 114.4 |
| C3-C4-C5 | 116.8 |
| C4-C5-C6 | 113.3 |
| C5-C6-C7 | 115.2 |
| C6-C7-O8 | 106.5 |
| C6-C7-F9 | 107.9 |
| C6-C7-C10 | 116.4 |
| O8-C7-F9 | 107.8 |
| O8-C7-C10 | 112.5 |
| F9-C7-C10 | 105.5 |
| C7-C10-C11 | 114.6 |